Bond strengths (calculated, isolated molecules, 298.15 K, ±0.02 eV)

CCCC=Cc1cccc(C(F)(F)F)c1

| bond | radicals formed | bond dissociation enthalpy (eV) |
| --- | --- | --- |
| C-F | CCCC=Cc1cccc([C](F)F)c1 + fluorine atom, [F] | 5.178 |
| C-C | [CH]=CCCC + FC(F)(F)c1c[c]ccc1 | 5.093 |
| C-H | CCCC=Cc1cc[c]c(C(F)(F)F)c1 + hydrogen atom, [H] | 4.965 |
| C-H | CCCC=Cc1[c]c(C(F)(F)F)ccc1 + hydrogen atom, [H] | 4.916 |
| C-H | CCCC=Cc1[c]ccc(C(F)(F)F)c1 + hydrogen atom, [H] | 4.911 |
| C-H | CCCC=Cc1c[c]cc(C(F)(F)F)c1 + hydrogen atom, [H] | 4.910 |
| C-C | CCCC=Cc1c[c]ccc1 + F[C](F)F | 4.795 |
| C-H | CCC[C]=Cc1cccc(C(F)(F)F)c1 + hydrogen atom, [H] | 4.673 |
| C-H | CCCC=[C]c1cccc(C(F)(F)F)c1 + hydrogen atom, [H] | 4.513 |
| C-H | [CH2]CCC=Cc1cccc(C(F)(F)F)c1 + hydrogen atom, [H] | 4.396 |
| C-C | [CH2]CC + [CH]=Cc1cccc(C(F)(F)F)c1 | 4.387 |
| C-H | C[CH]CC=Cc1cccc(C(F)(F)F)c1 + hydrogen atom, [H] | 4.295 |
| C-C | methyl radical, [CH3] + [CH2]CC=Cc1cccc(C(F)(F)F)c1 | 3.897 |
| C-H | CC[CH]C=Cc1cccc(C(F)(F)F)c1 + hydrogen atom, [H] | 3.525 |
| C-C | ethyl radical, [CH2]C + [CH2]C=Cc1cccc(C(F)(F)F)c1 | 3.039 |

CCCC=Cc1cccc(C)c1

| bond | radicals formed | bond dissociation enthalpy (eV) |
| --- | --- | --- |
| C-C | [CH]=CCCC + Cc1c[c]ccc1 | 5.049 |
| C-H | CCCC=Cc1cc[c]c(C)c1 + hydrogen atom, [H] | 4.891 |
| C-H | CCCC=Cc1c[c]cc(C)c1 + hydrogen atom, [H] | 4.870 |
| C-H | CCCC=Cc1[c]ccc(C)c1 + hydrogen atom, [H] | 4.869 |
| C-H | CCCC=Cc1[c]c(C)ccc1 + hydrogen atom, [H] | 4.851 |
| C-H | CCC[C]=Cc1cccc(C)c1 + hydrogen atom, [H] | 4.669 |
| C-H | CCCC=[C]c1cccc(C)c1 + hydrogen atom, [H] | 4.496 |
| C-C | CCCC=Cc1c[c]ccc1 + methyl radical, [CH3] | 4.465 |
| C-H | [CH2]CCC=Cc1cccc(C)c1 + hydrogen atom, [H] | 4.390 |
| C-C | [CH2]CC + [CH]=Cc1cccc(C)c1 | 4.370 |
| C-H | C[CH]CC=Cc1cccc(C)c1 + hydrogen atom, [H] | 4.289 |
| C-C | methyl radical, [CH3] + [CH2]CC=Cc1cccc(C)c1 | 3.891 |
| C-H | [CH2]c1cccc(C=CCCC)c1 + hydrogen atom, [H] | 3.880 |
| C-H | CC[CH]C=Cc1cccc(C)c1 + hydrogen atom, [H] | 3.521 |
| C-C | ethyl radical, [CH2]C + [CH2]C=Cc1cccc(C)c1 | 3.023 |

CCCC=Cc1cccc(Cc2ccccc2)c1

| bond | radicals formed | bond dissociation enthalpy (eV) |
| --- | --- | --- |
| C-C | [CH]=CCCC + [c]1cccc(Cc2ccccc2)c1 | 5.059 |
| C-H | CCCC=Cc1cc[c]c(Cc2ccccc2)c1 + hydrogen atom, [H] | 4.907 |
| C-H | CCCC=Cc1cccc(Cc2cc[c]cc2)c1 + hydrogen atom, [H] | 4.897 |
| C-H | CCCC=Cc1cccc(Cc2[c]cccc2)c1 + hydrogen atom, [H] | 4.882 |
| C-H | CCCC=Cc1cccc(Cc2c[c]ccc2)c1 + hydrogen atom, [H] | 4.879 |
| C-H | CCCC=Cc1c[c]cc(Cc2ccccc2)c1 + hydrogen atom, [H] | 4.878 |
| C-H | CCCC=Cc1[c]ccc(Cc2ccccc2)c1 + hydrogen atom, [H] | 4.873 |
| C-H | CCCC=Cc1[c]c(Cc2ccccc2)ccc1 + hydrogen atom, [H] | 4.818 |
| C-H | CCC[C]=Cc1cccc(Cc2ccccc2)c1 + hydrogen atom, [H] | 4.666 |
| C-H | CCCC=[C]c1cccc(Cc2ccccc2)c1 + hydrogen atom, [H] | 4.487 |
| C-H | [CH2]CCC=Cc1cccc(Cc2ccccc2)c1 + hydrogen atom, [H] | 4.400 |
| C-C | [CH2]CC + [CH]=Cc1cccc(Cc2ccccc2)c1 | 4.382 |
| C-H | C[CH]CC=Cc1cccc(Cc2ccccc2)c1 + hydrogen atom, [H] | 4.291 |
| C-C | CCCC=Cc1c[c]ccc1 + benzyl radical, [CH2]c1ccccc1 | 3.929 |
| C-C | [CH2]c1cccc(C=CCCC)c1 + phenyl radical, [c]1ccccc1 | 3.929 |
| C-C | methyl radical, [CH3] + [CH2]CC=Cc1cccc(Cc2ccccc2)c1 | 3.894 |
| C-H | CCCC=Cc1cccc([CH]c2ccccc2)c1 + hydrogen atom, [H] | 3.608 |
| C-H | CC[CH]C=Cc1cccc(Cc2ccccc2)c1 + hydrogen atom, [H] | 3.530 |
| C-C | ethyl radical, [CH2]C + [CH2]C=Cc1cccc(Cc2ccccc2)c1 | 3.020 |

CCCC=Cc1cccc(Cl)c1

| bond | radicals formed | bond dissociation enthalpy (eV) |
| --- | --- | --- |
| C-C | [CH]=CCCC + Clc1c[c]ccc1 | 5.071 |
| C-H | CCCC=Cc1cc[c]c(Cl)c1 + hydrogen atom, [H] | 4.977 |
| C-H | CCCC=Cc1[c]c(Cl)ccc1 + hydrogen atom, [H] | 4.930 |
| C-H | CCCC=Cc1[c]ccc(Cl)c1 + hydrogen atom, [H] | 4.925 |
| C-H | CCCC=Cc1c[c]cc(Cl)c1 + hydrogen atom, [H] | 4.892 |
| C-H | CCC[C]=Cc1cccc(Cl)c1 + hydrogen atom, [H] | 4.671 |
| C-H | CCCC=[C]c1cccc(Cl)c1 + hydrogen atom, [H] | 4.493 |
| C-H | [CH2]CCC=Cc1cccc(Cl)c1 + hydrogen atom, [H] | 4.394 |
| C-C | [CH2]CC + [CH]=Cc1cccc(Cl)c1 | 4.385 |
| C-H | C[CH]CC=Cc1cccc(Cl)c1 + hydrogen atom, [H] | 4.291 |
| C-Cl | CCCC=Cc1c[c]ccc1 + chlorine atom, [Cl] | 4.203 |
| C-C | methyl radical, [CH3] + [CH2]CC=Cc1cccc(Cl)c1 | 3.894 |
| C-H | CC[CH]C=Cc1cccc(Cl)c1 + hydrogen atom, [H] | 3.479 |
| C-C | ethyl radical, [CH2]C + [CH2]C=Cc1cccc(Cl)c1 | 3.029 |